Relaxed molecules, calculated positions (pm). Atoms in the order of the SMILES, hydrogens last

atom	x (pm)	y (pm)	z (pm)
C1	127.2	-195.3	324.1
O2	149.4	-146.0	194.0
C3	32.8	-86.2	141.3
C4	68.0	-36.4	2.4
C5	-46.5	39.1	-60.8
O6	-72.6	157.0	4.7
O7	-154.8	-48.7	-65.6
C8	-278.8	5.9	-109.4
S9	-10.9	93.3	-240.0
C10	160.8	142.1	-222.8
O11	-87.3	222.5	-245.8
H12	220.0	-240.2	358.0
H13	99.1	-114.6	392.5
H14	48.1	-270.9	324.7
H15	0.8	-2.6	204.4
H16	-48.8	-158.9	136.8
H17	94.5	-121.4	-60.6
H18	154.3	29.2	10.8
H19	-100.9	221.1	-64.4
H20	-306.3	92.8	-49.9
H21	-352.1	-72.8	-95.3
H22	-275.3	34.0	-214.8
H23	170.2	209.1	-137.7
H24	185.2	194.3	-315.0
H25	223.7	54.0	-211.9

SMILES: COCC[C@](O)(OC)[S@](C)=O

---

atom	x (pm)	y (pm)	z (pm)
C1	-67.3	-183.8	20.6
O2	-63.2	-42.8	24.1
C3	57.8	8.2	-25.8
C4	47.6	159.2	-21.0
O5	2.9	203.4	101.2
Cl6	-61.1	215.0	-155.3
H7	-61.6	-220.2	-82.2
H8	-161.7	-214.3	64.4
H9	15.1	-226.9	78.2
H10	76.4	-25.8	-128.0
H11	141.3	-22.8	38.2
H12	143.3	206.1	-41.4
H13	-69.3	144.9	127.0

SMILES: COC[C@H](O)Cl

---

atom	x (pm)	y (pm)	z (pm)
N1	246.0	152.7	164.0
C2	137.7	147.8	122.8
C3	2.7	148.6	74.2
C4	-55.7	40.8	18.4
C5	-2.5	-92.8	-8.5
C6	-95.6	-192.4	-41.1
C7	-55.9	-322.4	-67.0
C8	79.7	-355.1	-62.0
C9	122.1	-489.4	-88.8
N10	156.1	-598.0	-110.6
C11	174.0	-256.8	-31.4
C12	133.4	-127.0	-5.0
C13	-67.1	278.7	93.2
C14	-43.3	390.0	-5.5
C15	-177.1	322.1	1.1
H16	-159.6	53.8	-9.1
H17	-200.6	-167.0	-45.2
H18	-128.5	-398.6	-91.2
H19	278.9	-282.4	-28.6
H20	208.3	-52.8	17.9
H21	-75.4	309.6	196.5
H22	19.4	367.4	-90.5
H23	-34.1	490.3	33.3
H24	-259.8	376.0	44.5
H25	-203.3	257.2	-81.1

SMILES: N#C/C(=C\c1ccc(C#N)cc1)C1CC1

---

atom	x (pm)	y (pm)	z (pm)
O1	-274.6	-190.4	-66.2
C2	-327.2	-215.3	39.6
C3	-276.1	-166.5	173.0
C4	-153.4	-79.2	155.3
O5	-42.5	-127.4	167.2
C6	-179.7	60.9	120.7
C7	-92.7	139.3	54.7
O8	-124.3	270.2	38.3
C9	35.0	96.6	-6.4
C10	151.4	169.1	19.6
C11	271.2	133.4	-40.7
C12	271.3	25.6	-127.8
N13	397.6	-12.4	-192.4
O14	496.9	53.9	-166.0
O15	395.7	-107.8	-268.5
C16	156.9	-47.3	-156.4
C17	38.0	-11.4	-94.9
H18	-417.7	-278.0	43.8
H19	-250.3	-253.8	233.2
H20	-357.5	-113.7	223.3
H21	-275.1	103.8	148.1
H22	-63.8	309.2	-25.7
H23	148.9	251.7	89.4
H24	362.9	186.6	-21.2
H25	162.1	-130.2	-225.3
H26	-52.7	-67.0	-114.5

SMILES: O=CCC(=O)/C=C(/O)c1ccc([N+](=O)[O-])cc1

---

atom	x (pm)	y (pm)	z (pm)
C1	-131.1	-292.0	-122.4
C2	-111.9	-141.0	-116.7
C3	-46.5	-90.1	-244.6
C4	-28.9	-103.7	5.3
C5	-24.0	43.9	35.7
O6	-110.1	120.6	-9.4
C7	82.2	91.5	122.1
C8	88.5	222.5	156.1
O9	0.7	312.9	114.1
C10	191.3	286.9	243.8
Cl11	317.2	176.8	301.5
H12	-190.6	-320.2	-209.3
H13	-34.8	-342.9	-130.1
H14	-181.7	-329.2	-33.3
H15	-209.4	-93.1	-106.4
H16	52.2	-135.0	-257.2
H17	-35.2	18.2	-243.1
H18	-106.5	-116.5	-331.7
H19	73.6	-140.8	-5.1
H20	-69.2	-151.7	95.2
H21	156.7	23.1	159.3
H22	-63.5	262.8	56.9
H23	239.5	367.0	188.4
H24	141.9	329.7	330.6

SMILES: CC(C)CC(=O)/C=C(\O)CCl

---

atom	x (pm)	y (pm)	z (pm)
C1	213.7	-220.1	91.1
O2	106.2	-139.2	48.9
C3	114.2	-10.5	104.0
C4	0.0	73.3	57.4
C5	-95.2	31.0	-25.4
C6	-207.4	119.4	-68.5
N7	-195.4	146.4	-215.7
O8	-149.1	254.0	-249.8
O9	-230.3	57.1	-291.2
H10	202.0	-316.8	43.4
H11	213.0	-233.0	199.7
H12	309.6	-176.5	61.5
H13	208.6	37.8	75.2
H14	113.6	-15.6	213.9
H15	-2.0	174.9	95.2
H16	-93.3	-69.9	-64.2
H17	-304.1	71.6	-56.0
H18	-204.4	216.3	-19.7

SMILES: COC/C=C/C[N+](=O)[O-]